**Computed reaction thermochemistry (gas phase, 298.15 K, ±0.7 kcal/mol)**

| reaction | type | heat of reaction (kcal/mol) |
| --- | --- | --- |
| CCC1COC(N(C)C)C1 + chlorine, ClCl -> CCC1COC(N(C)C)C1Cl + hydrogen chloride, Cl | chlorination of a saturated carbon | -29.5 |
| CCC1COC(N(C)C)C1 + methane, C -> ethane, CC + CC1COC(N(C)C)C1 | exchange of groups with methane | 2.7 |
| CCC1COC(N(C)C)C1 + chlorine, ClCl -> CN(C)C1CC(CCCl)CO1 + hydrogen chloride, Cl | chlorination of a saturated carbon | -29.0 |
| CCC(=O)N(C)CBr + chlorine, ClCl -> CN(CBr)C(=O)CCCl + hydrogen chloride, Cl | chlorination of a saturated carbon | -27.9 |
| CCC(=O)N(C)CBr + ammonia, N -> CCC(=O)N(C)CN + hydrogen bromide, Br | exchange of bromine for amino | 4.5 |
| CCC(=O)N(C)CBr + water, O -> propionic acid, CCC(=O)O + CNCBr | hydrolysis of the C(=O)-N bond | 1.8 |
| CCC(=O)N(C)CBr + methane, C -> propane, CCC + CN(C=O)CBr | exchange of groups with methane | 7.9 |
| CCC(=O)N(C)CBr + hydrogen chloride, Cl -> CCC(=O)N(C)CCl + hydrogen bromide, Br | exchange of bromine for chlorine | 2.6 |
| CCC(=O)N(C)CBr + chlorine, ClCl -> CCC(=O)N(C)C(Cl)Br + hydrogen chloride, Cl | chlorination of a saturated carbon | -24.7 |
| COc1ccc2ccc(-c3ccccc3)cc2n1 + nitric acid, O[N+](=O)[O-] -> COc1ccc2ccc(-c3ccc([N+](=O)[O-])cc3)cc2n1 + water, O | nitration of the aromatic ring with nitric acid | -30.8 |
| COc1ccc2ccc(-c3ccccc3)cc2n1 + nitric acid, O[N+](=O)[O-] -> COc1ccc2c([N+](=O)[O-])cc(-c3ccccc3)cc2n1 + water, O | nitration of the aromatic ring with nitric acid | -27.3 |
| COc1ccc2ccc(-c3ccccc3)cc2n1 + chlorine, ClCl -> ClCOc1ccc2ccc(-c3ccccc3)cc2n1 + hydrogen chloride, Cl | chlorination of a saturated carbon | -29.3 |
| COc1ccc2ccc(-c3ccccc3)cc2n1 + chlorine, ClCl -> COc1ccc2ccc(-c3cccc(Cl)c3)cc2n1 + hydrogen chloride, Cl | chlorination of the aromatic ring | -29.5 |
| COc1ccc2ccc(-c3ccccc3)cc2n1 + chlorine, ClCl -> COc1ccc2ccc(-c3ccccc3Cl)cc2n1 + hydrogen chloride, Cl | chlorination of the aromatic ring | -27.8 |